Calculated tautomers (gas phase, 298.15 K, from a machine-learned potential, ±0.7 kcal/mol)

tautomer A,tautomer B,ΔH (A to B) (kcal/mol),ΔG (A to B) (kcal/mol),B at equilibrium (%)
CC(C)C=C(O)Nc1cccc(F)c1,CC(C)CC(=O)Nc1cccc(F)c1,-24.1,-24.0,>99
CC(C)CC(O)=Nc1cccc(F)c1,CC(C)CC(=O)Nc1cccc(F)c1,-11.1,-11.0,>99
CC(C)C=C(O)Nc1cccc(N)c1,CC(C)CC(=O)Nc1cccc(N)c1,-24.6,-24.4,>99
CC(C)CC(O)=Nc1cccc(N)c1,CC(C)CC(=O)Nc1cccc(N)c1,-10.7,-10.8,>99
CC(C)C=C(O)N=C1CC=CC(=O)C1,CC(C)CC(=O)Nc1cccc(O)c1,-41.7,-40.8,>99
CC(C)CC(=O)NC1=CC(=O)CC=C1,CC(C)CC(=O)Nc1cccc(O)c1,-16.8,-16.0,>99
CC(C)CC(=O)N=C1C=CCC(=O)C1,CC(C)CC(=O)Nc1cccc(O)c1,-25.1,-24.2,>99
CC(C)C=C(O)N=C1C=CC=C(O)C1,CC(C)CC(=O)Nc1cccc(O)c1,-46.0,-45.7,>99
CC(C)CC(O)=Nc1cccc(S(C)(=O)=O)c1,CC(C)CC(=O)Nc1cccc(S(C)(=O)=O)c1,-10.2,-10.6,>99
CC(C)C=C(O)Nc1cccc(S(C)(=O)=O)c1,CC(C)CC(=O)Nc1cccc(S(C)(=O)=O)c1,-24.2,-24.1,>99
CC(C)C=C(O)Nc1cccc([N+](=O)[O-])c1,CC(C)CC(=O)Nc1cccc([N+](=O)[O-])c1,-24.5,-24.1,>99
CC(C)CC(O)=Nc1cccc([N+](=O)[O-])c1,CC(C)CC(=O)Nc1cccc([N+](=O)[O-])c1,-9.9,-10.2,>99
CC(C)c1cccc(NC(O)=CC(C)(C)C)c1,CC(C)c1cccc(NC(=O)CC(C)(C)C)c1,-26.3,-26.3,>99
CC(C)c1cccc(N=C(O)CC(C)(C)C)c1,CC(C)c1cccc(NC(=O)CC(C)(C)C)c1,-10.6,-10.8,>99
CC(C)c1cccc(N=C(O)CC(F)(F)F)c1,CC(C)c1cccc(NC(=O)CC(F)(F)F)c1,-10.7,-11.1,>99
CC(C)c1cccc(NC(O)=CC(F)(F)F)c1,CC(C)c1cccc(NC(=O)CC(F)(F)F)c1,-20.0,-20.0,>99
CC(C)c1cccc(N=C(O)CC(N)=O)c1,CC(C)c1cccc(NC(=O)CC(N)=O)c1,-12.8,-13.0,>99
CC(C)c1cccc(NC(=O)CC(=N)O)c1,CC(C)c1cccc(NC(=O)CC(N)=O)c1,-14.2,-14.5,>99
CC(C)c1cccc(NC(O)=CC(N)=O)c1,CC(C)c1cccc(NC(=O)CC(N)=O)c1,-9.2,-9.9,>99
CC(C)c1cccc(N=C(O)C=C(N)O)c1,CC(C)c1cccc(NC(=O)CC(N)=O)c1,-20.0,-21.0,>99
CC(C)c1cccc(N=C(O)CCN)c1,CC(C)c1cccc(NC(=O)CCN)c1,-12.4,-12.6,>99
CC(C)c1cccc(NC(O)=CCN)c1,CC(C)c1cccc(NC(=O)CCN)c1,-21.4,-21.6,>99
CC(C)c1cccc(NC(O)=CCl)c1,CC(C)c1cccc(NC(=O)CCl)c1,-22.9,-23.0,>99
CC(C)c1cccc(N=C(O)CCl)c1,CC(C)c1cccc(NC(=O)CCl)c1,-12.9,-13.4,>99
CC(C)c1cccc(N=C(O)CF)c1,CC(C)c1cccc(NC(=O)CF)c1,-15.1,-14.9,>99
CC(C)c1cccc(NC(O)=CF)c1,CC(C)c1cccc(NC(=O)CF)c1,-28.0,-28.0,>99
CC(C)c1cccc(NC(O)=CN(C)C)c1,CC(C)c1cccc(NC(=O)CN(C)C)c1,-23.3,-23.1,>99
CC(C)c1cccc(N=C(O)CN(C)C)c1,CC(C)c1cccc(NC(=O)CN(C)C)c1,-13.6,-13.7,>99